Deprotonation enthalpies (calculated, isolated molecules, 298.15 K, from a machine-learned potential, ±0.03 eV):

CC(=O)Nc1cncc(C(NO)c2ccnnc2)c1:

| ion formed | atom | deprotonation enthalpy (eV) |
| --- | --- | --- |
| CC(=O)[N-]c1cncc(C(NO)c2ccnnc2)c1 | N | 14.485 |
| CC(=O)Nc1cncc(C(N[O-])c2ccnnc2)c1 | O | 15.299 |
| [CH2-]C(=O)Nc1cncc(C(NO)c2ccnnc2)c1 | C | 15.353 |
| CC(=O)Nc1cncc(C([N-]O)c2ccnnc2)c1 | N | 15.633 |

OB(O)C1OCC2SCCC21:

| ion formed | atom | deprotonation enthalpy (eV) |
| --- | --- | --- |
| [O-]B(O)C1OCC2SCCC21 | O | 15.359 |